Conformers (computed, isolated molecules, atoms numbered as in the SMILES, hydrogens last, from a machine-learned potential, ±0.4 kJ/mol)

**CCCOC(=O)CC#N**

| conformer | shape | energy above the lowest (kJ/mol) |
| --- | --- | --- |
| 1 | C1-C2-C3-O4 62°; C2-C3-O4-C5 -178°; C3-O4-C5-O6 -1°; O4-C5-C7-C8 -25° | 0.00 |
| 2 | C1-C2-C3-O4 -59°; C2-C3-O4-C5 -83°; C3-O4-C5-O6 -4°; O4-C5-C7-C8 -53° | 0.72 |
| 3 | C1-C2-C3-O4 -178°; C2-C3-O4-C5 -83°; C3-O4-C5-O6 -1°; O4-C5-C7-C8 179° | 2.33 |
| 4 | C1-C2-C3-O4 64°; C2-C3-O4-C5 -179°; C3-O4-C5-O6 0°; O4-C5-C7-C8 180° | 2.36 |

**OB(O)CC(=S)C(F)F**

| conformer | shape | energy above the lowest (kJ/mol) |
| --- | --- | --- |
| 1 | H10-O1-B2-O3 179°; O1-B2-O3-H11 -1°; O1-B2-C4-C5 -42°; B2-C4-C5-S6 70°; C4-C5-C7-F8 -61° | 0.00 |
| 2 | H10-O1-B2-O3 -178°; O1-B2-O3-H11 0°; O1-B2-C4-C5 46°; B2-C4-C5-S6 84°; C4-C5-C7-F8 -57° | 3.14 |
| 3 | H10-O1-B2-O3 178°; O1-B2-O3-H11 -1°; O1-B2-C4-C5 151°; B2-C4-C5-S6 98°; C4-C5-C7-F8 -70° | 7.72 |

**O[C@H](Cl)/C=C/C1CCC1**

| conformer | shape | energy above the lowest (kJ/mol) |
| --- | --- | --- |
| 1 | H10-O1-C2-Cl3 67°; O1-C2-C4-C5 -9°; C4-C5-C6-C7 128° | 0.00 |
| 2 | H10-O1-C2-Cl3 -56°; O1-C2-C4-C5 -129°; C4-C5-C6-C7 -130° | 0.51 |
| 3 | H10-O1-C2-Cl3 67°; O1-C2-C4-C5 -9°; C4-C5-C6-C7 -130° | 4.05 |
| 4 | H10-O1-C2-Cl3 -57°; O1-C2-C4-C5 -129°; C4-C5-C6-C7 131° | 4.49 |
| 5 | H10-O1-C2-Cl3 -58°; O1-C2-C4-C5 -129°; C4-C5-C6-C7 -51° | 8.17 |

**O[C@H](Cl)/C=C\C1CCC1**

| conformer | shape | energy above the lowest (kJ/mol) |
| --- | --- | --- |
| 1 | H10-O1-C2-Cl3 -60°; O1-C2-C4-C5 -155°; C4-C5-C6-C7 -121° | 0.00 |
| 2 | H10-O1-C2-Cl3 69°; O1-C2-C4-C5 -136°; C4-C5-C6-C7 -121° | 1.99 |
| 3 | H10-O1-C2-Cl3 -59°; O1-C2-C4-C5 -158°; C4-C5-C6-C7 139° | 4.38 |
| 4 | H10-O1-C2-Cl3 -59°; O1-C2-C4-C5 -134°; C4-C5-C6-C7 -51° | 11.31 |

**N#CCCCCc1ccc([N+](=O)[O-])cc1**

| conformer | shape | energy above the lowest (kJ/mol) |
| --- | --- | --- |
| 1 | C2-C3-C4-C5 62°; C3-C4-C5-C6 -178°; C4-C5-C6-C7 -63°; C5-C6-C7-C8 106°; C9-C10-N11-O12 179° | 0.00 |
| 2 | C2-C3-C4-C5 -61°; C3-C4-C5-C6 180°; C4-C5-C6-C7 -64°; C5-C6-C7-C8 109°; C9-C10-N11-O12 -1° | 0.58 |
| 3 | C2-C3-C4-C5 -55°; C3-C4-C5-C6 -60°; C4-C5-C6-C7 -57°; C5-C6-C7-C8 -63°; C9-C10-N11-O12 0° | 0.97 |
| 4 | C2-C3-C4-C5 63°; C3-C4-C5-C6 -178°; C4-C5-C6-C7 -178°; C5-C6-C7-C8 -85°; C9-C10-N11-O12 -1° | 0.97 |
| 5 | C2-C3-C4-C5 -51°; C3-C4-C5-C6 -57°; C4-C5-C6-C7 -178°; C5-C6-C7-C8 95°; C9-C10-N11-O12 0° | 1.05 |

**C=C(/C=C/CC(C)=O)CF**

| conformer | shape | energy above the lowest (kJ/mol) |
| --- | --- | --- |
| 1 | C1-C2-C3-C4 -180°; C3-C4-C5-C6 -127°; C4-C5-C6-C7 167°; C1-C2-C9-F10 1° | 0.00 |
| 2 | C1-C2-C3-C4 -179°; C3-C4-C5-C6 115°; C4-C5-C6-C7 -89°; C1-C2-C9-F10 1° | 0.90 |
| 3 | C1-C2-C3-C4 -179°; C3-C4-C5-C6 117°; C4-C5-C6-C7 -71°; C1-C2-C9-F10 -117° | 2.11 |
| 4 | C1-C2-C3-C4 180°; C3-C4-C5-C6 -114°; C4-C5-C6-C7 55°; C1-C2-C9-F10 0° | 2.52 |
| 5 | C1-C2-C3-C4 179°; C3-C4-C5-C6 -108°; C4-C5-C6-C7 -71°; C1-C2-C9-F10 0° | 4.41 |